Enthalpies of homolysis, calculated (gas phase, 298.15 K, some bonds left out, ±2 kJ/mol)

C#CC(O)C(=O)Cc1ccc(F)cc1

bond	radicals formed	enthalpy of homolysis (kJ/mol)
C-H	[C]#CC(O)C(=O)Cc1ccc(F)cc1 + hydrogen atom, [H]	556
C-F	C#CC(O)C(=O)Cc1cc[c]cc1 + fluorine atom, [F]	529
C-H	C#CC(O)C(=O)Cc1c[c]c(F)cc1 + hydrogen atom, [H]	483
C-H	C#CC(O)C(=O)Cc1[c]cc(F)cc1 + hydrogen atom, [H]	474
O-H	C#CC([O])C(=O)Cc1ccc(F)cc1 + hydrogen atom, [H]	452
C-C	[C]#C + O=C([CH]O)Cc1ccc(F)cc1	431
C-C	C#CC(O)C([CH2])=O + Fc1cc[c]cc1	409
C-H	C#CC(O)C(=O)[CH]c1ccc(F)cc1 + hydrogen atom, [H]	347
C-O	C#C[CH]C(=O)Cc1ccc(F)cc1 + hydroxyl radical, [OH]	327
C-C	C#CC(O)[C]=O + [CH2]c1ccc(F)cc1	317
C-H	C#C[C](O)C(=O)Cc1ccc(F)cc1 + hydrogen atom, [H]	304
C-C	C#C[CH]O + O=[C]Cc1ccc(F)cc1	291

COc1ccc(NCC(=O)O)cc1

bond	radicals formed	enthalpy of homolysis (kJ/mol)
C-H	COc1c[c]c(NCC(=O)O)cc1 + hydrogen atom, [H]	471
C-H	COc1[c]cc(NCC(=O)O)cc1 + hydrogen atom, [H]	471
C-O	COc1ccc(NC[C]=O)cc1 + hydroxyl radical, [OH]	461
C-O	methoxy radical, C[O] + O=C(O)CNc1cc[c]cc1	423
C-N	COc1cc[c]cc1 + [NH]CC(=O)O	419
C-H	[CH2]Oc1ccc(NCC(=O)O)cc1 + hydrogen atom, [H]	406
N-H	COc1ccc([N]CC(=O)O)cc1 + hydrogen atom, [H]	352
C-C	[CH2]Nc1ccc(OC)cc1 + O=[C]O	350
C-H	COc1ccc(N[CH]C(=O)O)cc1 + hydrogen atom, [H]	325
C-N	COc1ccc([NH])cc1 + [CH2]C(=O)O	276
C-O	methyl radical, [CH3] + [O]c1ccc(NCC(=O)O)cc1	240

O=C(O)CC(c1ccccc1)c1ccco1

bond	radicals formed	enthalpy of homolysis (kJ/mol)
C-H	O=C(O)CC(c1ccccc1)c1[c]cco1 + hydrogen atom, [H]	502
C-H	O=C(O)CC(c1ccccc1)c1c[c]co1 + hydrogen atom, [H]	501
C-H	O=C(O)CC(c1ccccc1)c1cc[c]o1 + hydrogen atom, [H]	501
C-H	O=C(O)CC(c1cc[c]cc1)c1ccco1 + hydrogen atom, [H]	472
C-H	O=C(O)CC(c1c[c]ccc1)c1ccco1 + hydrogen atom, [H]	471
C-H	O=C(O)CC(c1[c]cccc1)c1ccco1 + hydrogen atom, [H]	469
O-H	[O]C(=O)CC(c1ccccc1)c1ccco1 + hydrogen atom, [H]	460
C-O	O=[C]CC(c1ccccc1)c1ccco1 + hydroxyl radical, [OH]	458
C-C	O=C(O)C[CH]c1ccccc1 + [c]1ccco1	420
C-H	O=C(O)[CH]C(c1ccccc1)c1ccco1 + hydrogen atom, [H]	399
C-C	O=[C]O + [CH2]C(c1ccccc1)c1ccco1	392
C-C	O=C(O)C[CH]c1ccco1 + phenyl radical, [c]1ccccc1	369
C-H	O=C(O)C[C](c1ccccc1)c1ccco1 + hydrogen atom, [H]	338
C-C	[CH2]C(=O)O + [CH](c1ccccc1)c1ccco1	268

OC=CCBr

bond	radicals formed	enthalpy of homolysis (kJ/mol)
C-O	hydroxyl radical, [OH] + [CH]=CCBr	463
C-H	OC=[C]CBr + hydrogen atom, [H]	462
C-H	O[C]=CCBr + hydrogen atom, [H]	462
C-C	[CH]=CO + [CH2]Br	430
C-H	OC=C[CH]Br + hydrogen atom, [H]	361
O-H	[O]C=CCBr + hydrogen atom, [H]	349
C-Br	[CH2]C=CO + bromine atom, [Br]	232

O=[N+]([O-])c1ccc(C=CCF)cc1

bond	radicals formed	enthalpy of homolysis (kJ/mol)
C-C	O=[N+]([O-])c1cc[c]cc1 + [CH]=CCF	493
C-H	O=[N+]([O-])c1[c]cc(C=CCF)cc1 + hydrogen atom, [H]	483
C-H	O=[N+]([O-])c1c[c]c(C=CCF)cc1 + hydrogen atom, [H]	471
C-H	O=[N+]([O-])c1ccc(C=[C]CF)cc1 + hydrogen atom, [H]	460
C-H	O=[N+]([O-])c1ccc([C]=CCF)cc1 + hydrogen atom, [H]	433
C-C	[CH]=Cc1ccc([N+](=O)[O-])cc1 + [CH2]F	427
C-F	[CH2]C=Cc1ccc([N+](=O)[O-])cc1 + fluorine atom, [F]	385
C-H	O=[N+]([O-])c1ccc(C=C[CH]F)cc1 + hydrogen atom, [H]	332
C-N	O=[N+][O-] + FCC=Cc1cc[c]cc1	310

C=CCS(=O)(=O)NCSC

bond	radicals formed	enthalpy of homolysis (kJ/mol)
C-H	[CH]=CCS(=O)(=O)NCSC + hydrogen atom, [H]	469
C-H	C=[C]CS(=O)(=O)NCSC + hydrogen atom, [H]	462
C-C	vinyl radical, [CH]=C + [CH2]S(=O)(=O)NCSC	433
N-H	C=CCS(=O)(=O)[N]CSC + hydrogen atom, [H]	427
C-H	[CH2]SCNS(=O)(=O)CC=C + hydrogen atom, [H]	398
C-H	C=CCS(=O)(=O)N[CH]SC + hydrogen atom, [H]	392
C-H	C=C[CH]S(=O)(=O)NCSC + hydrogen atom, [H]	369
C-N	C=CCS([NH])(=O)=O + [CH2]SC	345
N-S	C=CC[S](=O)=O + CSC[NH]	315
C-S	C=CCS(=O)(=O)NC[S] + methyl radical, [CH3]	313
C-S	[CH2]NS(=O)(=O)CC=C + C[S]	288
C-S	allyl radical, [CH2]C=C + CSCN[S](=O)=O	255